# Isomers, computed (gas phase, 298.15 K, ±0.016 eV)

## C11H11NO3

| isomer | enthalpy above the lowest of these (eV) |
| --- | --- |
| O=[N+]([O-])c1ccc([C@@H]2C[C@H]2[C@@H]2CO2)cc1 | 0.000 |
| O=[N+]([O-])c1ccc([C@@H]2C[C@H]2[C@H]2CO2)cc1 | 0.002 |
| O=[N+]([O-])c1ccc([C@@H]2C[C@@H]2[C@@H]2CO2)cc1 | 0.034 |
| O=[N+]([O-])c1ccc([C@@H]2C[C@@H]2[C@H]2CO2)cc1 | 0.018 |

## C7H9NO3

| isomer | enthalpy above the lowest of these (eV) |
| --- | --- |
| C=C/C=C(\CC)C(=O)[N+](=O)[O-] | 3.849 |
| C=C/C=C(\OC)C(=O)C(N)=O | 1.270 |
| C=C(C)C(=O)C(=O)NC(C)=O | 0.000 |
| C=C/C=C(\O)C(=O)NC(C)=O | 0.239 |